# Electron affinities of radicals, computed (isolated molecules, 298.15 K, from a machine-learned potential, ±2 kJ/mol)

radical: anion; electron affinity (kJ/mol)
[NH]N(Cc1ccncc1)C(F)(F)F: [NH-]N(Cc1ccncc1)C(F)(F)F; 128.6
COC(=N)[CH]C=O: COC(=N)[CH-]C=O; 253.5